Calculated electron affinities of radicals (gas phase, 298.15 K, machine-learned potential, ±0.02 eV)

radical           anion              electron affinity (eV)
CCC=CC(=O)[CH]O   CCC=CC(=O)[CH-]O   1.603
CCC=CC(=O)C[O]    CCC=CC(=O)C[O-]    2.289
CCC=CC(=O)[CH]OC  CCC=CC(=O)[CH-]OC  1.613
CCC=CC(=O)[CH]SC  CCC=CC(=O)[CH-]SC  1.909
CC[CH]C(=O)C=CCN  CC[CH-]C(=O)C=CCN  2.035
CCCC(=O)C=CC[S]   CCCC(=O)C=CC[S-]   2.574
CCCC=CC(=O)[CH]N  CCCC=CC(=O)[CH-]N  1.253
CCCC=CC(=O)C[NH]  CCCC=CC(=O)C[NH-]  1.387
CCCC=CC(=O)[CH]S  CCCC=CC(=O)[CH-]S  1.875
CCCC=CC(=O)C[S]   CCCC=CC(=O)C[S-]   2.542
COCC=CC(=O)[CH]F  COCC=CC(=O)[CH-]F  1.959
COCC=CC(=O)[CH]O  COCC=CC(=O)[CH-]O  1.800
COCC=CC(=O)C[O]   COCC=CC(=O)C[O-]   2.471
COCC=CC(=O)[CH]S  COCC=CC(=O)[CH-]S  1.915
COCC=CC(=O)C[S]   COCC=CC(=O)C[S-]   2.552
CS[CH]C(=O)C=CCN  CS[CH-]C(=O)C=CCN  2.082